# Isomers (calculated, isolated molecules, 298.15 K)

## C5H12N2O2Si (±0.02 eV)

| isomer | ΔH relative to the lowest isomer listed (eV) |
| --- | --- |
| CN(C[SiH3])C(=O)CC(N)=O | 0.000 |
| CC(=O)NCN(C=O)C[SiH3] | 0.199 |

## C11H21F3N2S (±0.012 eV)

| isomer | ΔH relative to the lowest isomer listed (eV) |
| --- | --- |
| C[C@@H](CC(F)(F)F)[C@H]1CCSCCC[C@H]1NN | 0.000 |
| C[C@@H](CC(F)(F)F)[C@@H]1CCSCCC[C@H]1NN | 0.017 |
| C[C@@H](CC(F)(F)F)[C@@H]1CCSCCC[C@@H]1NN | 0.019 |
| C[C@@H](CC(F)(F)F)[C@H]1CCSCCC[C@@H]1NN | 0.059 |

## C7H12O2S (±0.02 eV)

| isomer | ΔH relative to the lowest isomer listed (eV) |
| --- | --- |
| CCSC(=O)CCC(C)=O | 0.000 |
| CS[C@@H]1CC[C@H]1OC(C)=O | 0.716 |
| CC(=O)O[C@@H](S)CC1CC1 | 0.790 |
| C=CCCC(=O)C[C@@H](O)S | 1.039 |
| C=CC[C@@H](C=O)C[S@](C)=O | 1.938 |
| CS(=O)(=O)[C@@H]1C[C@H]1C1CC1 | 2.235 |
| C=C[C@@H](OC)O/C=C\SC | 2.392 |
| C=C(/C=C/COC)[S@@](C)=O | 2.752 |

## C9H9FN6O3S (±0.013 eV)

| isomer | ΔH relative to the lowest isomer listed (eV) |
| --- | --- |
| COC(=O)NN(C(=O)N[C@@H]1C[C@]1(F)C#N)c1cnns1 | 0.000 |
| COC(=O)NN(C(=O)N[C@@H]1C[C@@]1(F)C#N)c1cnns1 | 0.103 |

## C11H12N2O (±0.03 eV)

| isomer | ΔH relative to the lowest isomer listed (eV) |
| --- | --- |
| CN(C)c1c[nH]c2cc(C=O)ccc12 | 0.000 |
| N#Cc1ccc(CO/C=C/CN)cc1 | 0.842 |

## C8H8N2O3 (±0.02 eV)

| isomer | ΔH relative to the lowest isomer listed (eV) |
| --- | --- |
| CC(=O)N(C(=O)O)c1cccnc1 | 0.000 |
| CC(=O)Oc1ncccc1C(N)=O | 0.058 |
| CC(=O)Oc1ncc(C(C)=O)cn1 | 0.719 |
| COC(=O)c1cnc(C(C)=O)nc1 | 1.056 |
| CC(=O)Oc1cnc(C(C)=O)nc1 | 1.078 |
| COC(=O)c1nccc(C(C)=O)n1 | 1.085 |
| COC(=O)c1ccnc(C(C)=O)n1 | 1.116 |
| COC(=O)c1ncc(C(C)=O)cn1 | 1.205 |
| CC(=O)c1nc(C=O)cc(CO)n1 | 1.475 |
| CC(=O)Oc1ccc(C(C)=O)nn1 | 1.655 |
| COC(=O)c1ccc(C(C)=O)nn1 | 1.890 |
| COC(=O)O/N=C/c1ccccn1 | 2.469 |

## C6H8O4S (±0.02 eV)

| isomer | ΔH relative to the lowest isomer listed (eV) |
| --- | --- |
| COC(=O)C1=CCCS1(=O)=O | 0.000 |
| CS(=O)(=O)/C=C/C(=O)CC=O | 0.724 |

## C10H13BClN5O3S2 (±0.014 eV)

| isomer | ΔH relative to the lowest isomer listed (eV) |
| --- | --- |
| COC#Cc1ncnn1[C@@H](C)/N=N/[C@]1(B(O)O)SC[C@@H](Cl)S1 | 0.000 |
| COC#Cc1ncnn1[C@@H](C)/N=N/[C@]1(B(O)O)SC[C@H](Cl)S1 | 0.029 |
| COC#Cc1ncnn1[C@@H](C)/N=N/[C@@]1(B(O)O)SC[C@@H](Cl)S1 | 0.056 |